Proton affinities, computed (isolated molecules, 298.15 K, machine-learned potential, ±1.8 kJ/mol):

**C#CC(Br)CO**

{"ion_formed": "C#CC(Br)C[OH2+]", "atom": "O", "proton_affinity_kj_per_mol": 769.3}

**C#CCC(Br)CN**

{"ion_formed": "C#CCC(Br)C[NH3+]", "atom": "N", "proton_affinity_kj_per_mol": 921.6}

**C=CC(Br)CC#N**

{"ion_formed": "C=CC(Br)CC#[NH+]", "atom": "N", "proton_affinity_kj_per_mol": 788.6}